Geometry, computed (isolated molecules, Å, at the energy minimum)

27
C9H16O2
H 0.3627 -0.8636 -2.0695
C -0.7921 -1.1186 0.0677
H -1.6018 -0.4387 -0.1910
H -0.9049 3.9912 0.8502
H -1.6545 1.2195 2.0199
C 2.8665 -0.9276 0.0013
C -0.6232 3.0301 1.2515
H 3.0097 -0.4806 -0.9821
O 0.6562 -0.0917 -1.5722
C -1.7036 -2.5162 -1.7854
C -1.6352 1.9181 1.1959
H -0.8448 -1.3297 1.1366
C -0.9073 -2.3835 -0.7232
H 3.4770 -1.8223 0.0828
H 0.7320 0.6757 1.6183
H -0.6094 2.1071 -0.7494
H -0.2713 -3.2068 -0.4242
C 0.6766 0.9056 0.5513
C -0.4333 1.8892 0.2948
H 1.6270 1.3563 0.2610
C 0.5355 -0.4087 -0.2072
H 3.1768 -0.2193 0.7713
H 0.0284 3.0702 2.1122
H -2.5995 2.1319 0.7603
O 1.5247 -1.3435 0.1838
H -2.3474 -1.7068 -2.1062
H -1.7446 -3.4375 -2.3485

Structure: C=CC[C@@](O)(CC1CC1)OC

24
C7H14O3
O -1.1387 1.2716 0.8636
H -2.0519 -1.3048 3.0710
H 2.0298 0.1608 -1.4561
H 0.3068 2.0286 -0.9737
H 1.0098 2.1050 1.6523
O 0.8998 0.1521 0.9625
H -1.5792 0.7798 1.5695
C 1.6476 1.3203 1.2475
C 0.8709 -0.2408 -3.1458
H -0.2774 -1.6277 -0.5538
H -0.0864 -0.1583 -3.6443
H 2.3904 1.0361 1.9874
H 2.1627 1.6970 0.3604
H -1.5438 -2.7198 1.2052
C -0.9222 -1.0107 0.0726
C 1.0609 0.2697 -1.9298
C -0.2856 0.3687 0.2132
C 0.0098 0.9930 -1.1510
O -2.0531 -0.9597 2.1775
C -1.1321 -1.7254 1.3886
H -0.9243 1.0259 -1.7120
H -0.1812 -1.8222 1.9111
H -1.8773 -0.8918 -0.4409
H 1.6649 -0.7474 -3.6751

Structure: C=CC[C@@](O)(CCO)OC

31
C12H16O3
H -1.4680 -2.1356 2.5172
O 0.1717 0.0171 2.3075
H -2.6931 -3.6213 1.0417
H -0.8177 3.4678 -4.6748
H -1.8889 1.3073 -4.1212
H -1.2795 0.0960 -2.0781
C 0.0387 -0.2971 0.0064
H 0.9000 -2.8072 0.6486
C 0.4135 3.4682 -2.9095
C -0.9628 -2.6022 1.6792
H 0.2962 -1.1557 4.0247
H 0.2527 -0.9990 -0.8037
C -1.1425 1.7282 -3.4622
C -0.5439 2.9389 -3.7738
C -0.7968 1.0345 -2.3023
O 2.1084 -0.6057 1.1821
C 0.6941 -0.2304 3.6013
C 0.7677 2.7921 -1.7541
H 2.2467 0.2728 0.8102
H 0.8868 4.4124 -3.1387
C 0.1643 1.5708 -1.4515
H 1.5062 3.1892 -1.0726
H 1.7820 -0.2796 3.5839
C 0.7217 -0.7757 1.2790
H 1.0618 -2.5625 2.3767
C -1.6474 -3.4105 0.8714
C 0.4841 -2.2677 1.4989
H -1.0377 -0.2368 0.1675
H 0.3788 0.6029 4.2218
O 0.5783 0.9757 -0.2974
H -1.1754 -3.8871 0.0218

Structure: C=CC[C@@](O)(COc1ccccc1)OC

21
C6H11NO3
H -1.1410 3.3340 1.9077
H -0.8015 3.2300 0.0945
C -1.0797 2.7309 1.0138
H 1.5990 -2.2317 -0.9383
H 0.1480 -3.1798 -0.5436
C 1.1596 -0.0376 0.3306
C -0.2476 -0.5860 0.0049
O 1.6595 -0.2247 1.4261
H -1.0229 1.1180 -1.0513
C 0.5646 -2.4418 -1.2250
H -1.6092 0.9472 1.9736
O -0.6195 -1.4247 1.0473
H 1.3542 0.6038 -1.5910
H 0.5464 -2.8235 -2.2408
N 1.7463 0.6475 -0.6687
H 0.1078 -1.3837 1.6877
H -2.2208 0.0380 -0.3341
C -1.2663 0.5381 -0.1613
H 2.6846 0.9790 -0.5406
O -0.2216 -1.2581 -1.2311
C -1.3396 1.4251 1.0397

Structure: C=CC[C@@](O)(OC)C(N)=O

21
C6H12O3
H 0.2116 0.9771 1.4258
C -0.3649 -1.1434 2.8710
O -1.6707 -0.1720 -1.0383
C 0.1133 1.4428 -2.4180
H -0.6460 -2.0446 3.3961
C 1.7391 -0.6319 -0.2436
C -0.6762 0.4963 1.0171
C -1.0088 -0.7482 1.7745
H 0.4584 -0.5686 3.2763
H 2.3442 -1.4172 -0.6857
H 2.1339 0.3422 -0.5311
H 0.8044 0.6682 -2.7525
H -1.8303 -1.3395 1.3887
H -1.4946 1.2147 1.0775
O -0.0195 1.4399 -1.0048
C -0.4673 0.2344 -0.4671
H 0.5084 2.4187 -2.6805
H -0.8532 1.2997 -2.8991
O 0.4243 -0.8154 -0.7440
H -1.4669 -0.9215 -1.6044
H 1.7606 -0.7318 0.8419

Structure: C=CCC(O)(OC)OC

30
C12H16O2
H -0.2058 -0.7773 -2.2893
C -1.0202 0.7648 -4.2525
C -0.0442 -1.5322 2.1461
O -1.5764 1.4887 -0.3570
H -1.6877 -0.6740 1.0659
C -0.6117 -0.7525 1.1475
H -2.5388 1.1558 -2.8642
H -0.6842 -2.0692 2.8347
H 2.9208 -2.1017 3.6609
C 1.5763 -0.1290 0.3886
C -0.4598 0.7706 -0.8403
H 3.2159 -0.9617 1.4879
C -1.2621 2.4674 0.6224
H -1.7746 -0.7904 -1.4737
H -1.4591 1.3613 -5.0394
H -0.7724 2.0181 1.4880
H -0.0905 0.2554 -4.4722
H -0.6166 3.2412 0.2096
H 1.3099 -2.5532 4.2230
C 1.3413 -1.6270 2.2828
C 1.9542 -2.4921 3.3477
H 2.2072 0.4268 -0.2884
C 2.1387 -0.9122 1.3924
H -2.2085 2.9027 0.9285
C 0.1946 -0.0428 0.2587
C -1.0224 -0.1492 -1.9333
H 0.1671 1.9471 -2.2196
C -1.6093 0.6375 -3.0622
O 0.5078 1.6342 -1.3735
H 2.1105 -3.5072 2.9806

Structure: C=CC[C@@](O)(OC)c1ccc(C)cc1